Computed bond dissociation enthalpy by substituent (gas phase, 298.15 K, ±0.6 kcal/mol)

| substituent | molecule | product | bond dissociation enthalpy (kcal/mol) |
| --- | --- | --- | --- |
| 2-thienyl | c1ccc(OCSSCc2cccs2)cc1 | [S]SCOc1ccccc1 + [CH2]c1cccs1 | 49.2 |
| 4-chlorophenyl | Clc1ccc(CSSCOc2ccccc2)cc1 | [CH2]c1ccc(Cl)cc1 + [S]SCOc1ccccc1 | 52.1 |
| methylthio | CSCSSCOc1ccccc1 | [CH2]SC + [S]SCOc1ccccc1 | 54.8 |
| phenoxy | c1ccc(OCSSCOc2ccccc2)cc1 | [CH2]Oc1ccccc1 + [S]SCOc1ccccc1 | 58.8 |
| silyl | [SiH3]CSSCOc1ccccc1 | [CH2][SiH3] + [S]SCOc1ccccc1 | 60.0 |
| H | CSSCOc1ccccc1 | [CH3] + [S]SCOc1ccccc1 | 61.4 |
| hydroxymethyl | OCCSSCOc1ccccc1 | [CH2]CO + [S]SCOc1ccccc1 | 63.4 |

| substituent | molecule | product | bond dissociation enthalpy (kcal/mol) |
| --- | --- | --- | --- |
| fluoro | O=C(NC(F)CO)c1ccccc1 | O=C(NC(F)CO)c1[c]cccc1 + [H] | 109.2 |
| isopropyl | CC(C)C(CO)NC(=O)c1ccccc1 | CC(C)C(CO)NC(=O)c1[c]cccc1 + [H] | 110.4 |
| methyl | CC(CO)NC(=O)c1ccccc1 | CC(CO)NC(=O)c1[c]cccc1 + [H] | 110.5 |
| hydroxymethyl | O=C(NC(CO)CO)c1ccccc1 | O=C(NC(CO)CO)c1[c]cccc1 + [H] | 110.5 |
| ethyl | CCC(CO)NC(=O)c1ccccc1 | CCC(CO)NC(=O)c1[c]cccc1 + [H] | 110.5 |
| dimethylamino | CN(C)C(CO)NC(=O)c1ccccc1 | CN(C)C(CO)NC(=O)c1[c]cccc1 + [H] | 110.5 |
| mercapto | O=C(NC(S)CO)c1ccccc1 | O=C(NC(S)CO)c1[c]cccc1 + [H] | 110.6 |
| cyclopropyl | O=C(NC(CO)C1CC1)c1ccccc1 | O=C(NC(CO)C1CC1)c1[c]cccc1 + [H] | 110.6 |
| H | O=C(NCCO)c1ccccc1 | O=C(NCCO)c1[c]cccc1 + [H] | 110.6 |
| phenyl | O=C(NC(CO)c1ccccc1)c1ccccc1 | O=C(NC(CO)c1ccccc1)c1[c]cccc1 + [H] | 110.7 |
| tert-butyl | CC(C)(C)C(CO)NC(=O)c1ccccc1 | CC(C)(C)C(CO)NC(=O)c1[c]cccc1 + [H] | 110.7 |
| amino | NC(CO)NC(=O)c1ccccc1 | NC(CO)NC(=O)c1[c]cccc1 + [H] | 110.7 |
| vinyl | C=CC(CO)NC(=O)c1ccccc1 | C=CC(CO)NC(=O)c1[c]cccc1 + [H] | 110.9 |
| ethynyl | C#CC(CO)NC(=O)c1ccccc1 | C#CC(CO)NC(=O)c1[c]cccc1 + [H] | 110.9 |
| aminomethyl | NCC(CO)NC(=O)c1ccccc1 | NCC(CO)NC(=O)c1[c]cccc1 + [H] | 110.9 |
| cyano | N#CC(CO)NC(=O)c1ccccc1 | N#CC(CO)NC(=O)c1[c]cccc1 + [H] | 110.9 |
| methylthio | CSC(CO)NC(=O)c1ccccc1 | CSC(CO)NC(=O)c1[c]cccc1 + [H] | 111.0 |
| methoxy | COC(CO)NC(=O)c1ccccc1 | COC(CO)NC(=O)c1[c]cccc1 + [H] | 111.0 |
| formyl | O=CC(CO)NC(=O)c1ccccc1 | O=CC(CO)NC(=O)c1[c]cccc1 + [H] | 111.1 |
| methoxycarbonyl | COC(=O)C(CO)NC(=O)c1ccccc1 | COC(=O)C(CO)NC(=O)c1[c]cccc1 + [H] | 111.1 |
| trifluoromethyl | O=C(NC(CO)C(F)(F)F)c1ccccc1 | O=C(NC(CO)C(F)(F)F)c1[c]cccc1 + [H] | 111.1 |
| bromo | O=C(NC(Br)CO)c1ccccc1 | O=C(NC(Br)CO)c1[c]cccc1 + [H] | 111.1 |
| acetoxy | CC(=O)OC(CO)NC(=O)c1ccccc1 | CC(=O)OC(CO)NC(=O)c1[c]cccc1 + [H] | 111.3 |
| acetyl | CC(=O)C(CO)NC(=O)c1ccccc1 | CC(=O)C(CO)NC(=O)c1[c]cccc1 + [H] | 111.3 |
| carbamoyl | NC(=O)C(CO)NC(=O)c1ccccc1 | NC(=O)C(CO)NC(=O)c1[c]cccc1 + [H] | 111.3 |
| nitro | O=C(NC(CO)[N+](=O)[O-])c1ccccc1 | O=C(NC(CO)[N+](=O)[O-])c1[c]cccc1 + [H] | 111.4 |
| hydroxy | O=C(NC(O)CO)c1ccccc1 | O=C(NC(O)CO)c1[c]cccc1 + [H] | 112.3 |
| methylsulfonyl | CS(=O)(=O)C(CO)NC(=O)c1ccccc1 | CS(=O)(=O)C(CO)NC(=O)c1[c]cccc1 + [H] | 113.5 |
| carboxy | O=C(NC(CO)C(=O)O)c1ccccc1 | O=C(NC(CO)C(=O)O)c1[c]cccc1 + [H] | 114.1 |
| acetamido | CC(=O)NC(CO)NC(=O)c1ccccc1 | CC(=O)NC(CO)NC(=O)c1[c]cccc1 + [H] | 114.8 |
| chloro | O=C(NC(Cl)CO)c1ccccc1 | O=C(NC(Cl)CO)c1[c]cccc1 + [H] | 115.0 |

| substituent | molecule | product | bond dissociation enthalpy (kcal/mol) |
| --- | --- | --- | --- |
| carbamoyl | NC(=O)N1CCC(Cl)CC1=O | NC(=O)N1CCC(Cl)[CH]C1=O + [H] | 93.1 |
| formyl | O=CN1CCC(Cl)CC1=O | O=CN1CCC(Cl)[CH]C1=O + [H] | 93.2 |
| methoxycarbonyl | COC(=O)N1CCC(Cl)CC1=O | COC(=O)N1CCC(Cl)[CH]C1=O + [H] | 93.3 |
| phenyl | O=C1CC(Cl)CCN1c1ccccc1 | O=C1[CH]C(Cl)CCN1c1ccccc1 + [H] | 93.3 |
| carboxy | O=C(O)N1CCC(Cl)CC1=O | O=C(O)N1CCC(Cl)[CH]C1=O + [H] | 93.4 |
| ethynyl | C#CN1CCC(Cl)CC1=O | C#CN1CCC(Cl)[CH]C1=O + [H] | 93.7 |
| mercapto | O=C1CC(Cl)CCN1S | O=C1[CH]C(Cl)CCN1S + [H] | 93.7 |
| tert-butyl | CC(C)(C)N1CCC(Cl)CC1=O | CC(C)(C)N1CCC(Cl)[CH]C1=O + [H] | 93.8 |
| vinyl | C=CN1CCC(Cl)CC1=O | C=CN1CCC(Cl)[CH]C1=O + [H] | 93.8 |
| cyano | N#CN1CCC(Cl)CC1=O | N#CN1CCC(Cl)[CH]C1=O + [H] | 93.8 |
| isopropyl | CC(C)N1CCC(Cl)CC1=O | CC(C)N1CCC(Cl)[CH]C1=O + [H] | 93.8 |
| acetyl | CC(=O)N1CCC(Cl)CC1=O | CC(=O)N1CCC(Cl)[CH]C1=O + [H] | 93.9 |
| trifluoromethyl | O=C1CC(Cl)CCN1C(F)(F)F | O=C1[CH]C(Cl)CCN1C(F)(F)F + [H] | 94.0 |
| cyclopropyl | O=C1CC(Cl)CCN1C1CC1 | O=C1[CH]C(Cl)CCN1C1CC1 + [H] | 94.0 |
| methylsulfonyl | CS(=O)(=O)N1CCC(Cl)CC1=O | CS(=O)(=O)N1CCC(Cl)[CH]C1=O + [H] | 94.2 |
| hydroxymethyl | O=C1CC(Cl)CCN1CO | O=C1[CH]C(Cl)CCN1CO + [H] | 94.2 |
| hydroxy | O=C1CC(Cl)CCN1O | O=C1[CH]C(Cl)CCN1O + [H] | 94.2 |
| ethyl | CCN1CCC(Cl)CC1=O | CCN1CCC(Cl)[CH]C1=O + [H] | 94.2 |
| benzyl | O=C1CC(Cl)CCN1Cc1ccccc1 | O=C1[CH]C(Cl)CCN1Cc1ccccc1 + [H] | 94.3 |
| methyl | CN1CCC(Cl)CC1=O | CN1CCC(Cl)[CH]C1=O + [H] | 94.3 |
| acetamido | CC(=O)NN1CCC(Cl)CC1=O | CC(=O)NN1CCC(Cl)[CH]C1=O + [H] | 94.3 |
| H | O=C1CC(Cl)CCN1 | O=C1[CH]C(Cl)CCN1 + [H] | 94.4 |
| amino | NN1CCC(Cl)CC1=O | NN1CCC(Cl)[CH]C1=O + [H] | 94.4 |
| dimethylamino | CN(C)N1CCC(Cl)CC1=O | CN(C)N1CCC(Cl)[CH]C1=O + [H] | 94.5 |
| nitro | O=C1CC(Cl)CCN1[N+](=O)[O-] | O=C1[CH]C(Cl)CCN1[N+](=O)[O-] + [H] | 94.6 |
| methoxy | CON1CCC(Cl)CC1=O | CON1CCC(Cl)[CH]C1=O + [H] | 94.6 |
| bromo | O=C1CC(Cl)CCN1Br | O=C1[CH]C(Cl)CCN1Br + [H] | 94.7 |
| chloro | O=C1CC(Cl)CCN1Cl | O=C1[CH]C(Cl)CCN1Cl + [H] | 94.7 |
| acetoxy | CC(=O)ON1CCC(Cl)CC1=O | CC(=O)ON1CCC(Cl)[CH]C1=O + [H] | 95.3 |
| aminomethyl | NCN1CCC(Cl)CC1=O | NCN1CCC(Cl)[CH]C1=O + [H] | 95.4 |
| methylthio | CSN1CCC(Cl)CC1=O | CSN1CCC(Cl)[CH]C1=O + [H] | 95.4 |
| fluoro | O=C1CC(Cl)CCN1F | O=C1[CH]C(Cl)CCN1F + [H] | 96.6 |